Enthalpies of homolysis (computed, isolated molecules, 298.15 K, some bonds left out, from a machine-learned potential, ±2 kJ/mol):

COC(O)C(=O)OCCN

bond: radicals formed, enthalpy of homolysis (kJ/mol)
C-O: [CH3] + NCCOC(=O)C([O])O, 352
C-O: C[O] + NCCOC(=O)[CH]O, 316
C-O: CO[CH]C(=O)OCCN + [OH], 378
C-C: CO[CH]O + NCCO[C]=O, 369
C-O: COC(O)[C]=O + NCC[O], 425
C-C: [CH2]OC(=O)C(O)OC + [CH2]N, 348
C-N: [CH2]COC(=O)C(O)OC + [NH2], 362
C-H: [CH2]OC(O)C(=O)OCCN + [H], 406
C-H: CO[C](O)C(=O)OCCN + [H], 354
O-H: COC([O])C(=O)OCCN + [H], 461
C-H: COC(O)C(=O)O[CH]CN + [H], 410
C-H: COC(O)C(=O)OC[CH]N + [H], 378
N-H: COC(O)C(=O)OCC[NH] + [H], 419

CN(C)CC=C=O

C-N: [CH3] + C[N]CC=C=O, 336
C-N: C[N]C + [CH2]C=C=O, 288
C-C: [CH2]N(C)C + [CH]=C=O, 354
C-H: [CH2]N(C)CC=C=O + [H], 388
C-H: CN(C)[CH]C=C=O + [H], 365
C-H: CN(C)C[C]=C=O + [H], 425

CC(=O)NCOC(=O)c1cccc(C(C)=O)c1

C-C: [CH3] + CC(=O)c1cccc(C(=O)OCN[C]=O)c1, 374
C-N: C[C]=O + CC(=O)c1cccc(C(=O)OC[NH])c1, 413
C-N: CC([NH])=O + [CH2]OC(=O)c1cccc(C(C)=O)c1, 415
C-O: [CH2]NC(C)=O + CC(=O)c1cccc(C([O])=O)c1, 366
C-O: CC(=O)NC[O] + CC(=O)c1cccc([C]=O)c1, 427
C-C: CC(=O)NCO[C]=O + CC(=O)c1c[c]ccc1, 454
C-C: CC(=O)NCOC(=O)c1c[c]ccc1 + C[C]=O, 410
C-C: CC(=O)NCOC(=O)c1cccc([C]=O)c1 + [CH3], 359
C-H: [CH2]C(=O)NCOC(=O)c1cccc(C(C)=O)c1 + [H], 412
N-H: CC(=O)[N]COC(=O)c1cccc(C(C)=O)c1 + [H], 466
C-H: CC(=O)N[CH]OC(=O)c1cccc(C(C)=O)c1 + [H], 416
C-H: CC(=O)NCOC(=O)c1[c]ccc(C(C)=O)c1 + [H], 478
C-H: CC(=O)NCOC(=O)c1c[c]cc(C(C)=O)c1 + [H], 473
C-H: CC(=O)NCOC(=O)c1cc[c]c(C(C)=O)c1 + [H], 472
C-H: [CH2]C(=O)c1cccc(C(=O)OCNC(C)=O)c1 + [H], 404
C-H: CC(=O)NCOC(=O)c1[c]c(C(C)=O)ccc1 + [H], 473

CC(=O)OC(CP(C)C)[N+](=O)[O-]

C-C: [CH3] + CP(C)CC(O[C]=O)[N+](=O)[O-], 409
C-O: C[C]=O + CP(C)CC([O])[N+](=O)[O-], 412
C-O: CC([O])=O + CP(C)C[CH][N+](=O)[O-], 347
C-C: CC(=O)O[CH][N+](=O)[O-] + [CH2]P(C)C, 365
C-P: [CH2]C(OC(C)=O)[N+](=O)[O-] + C[P]C, 312
C-P: C[P]CC(OC(C)=O)[N+](=O)[O-] + [CH3], 314
C-H: [CH2]C(=O)OC(CP(C)C)[N+](=O)[O-] + [H], 414
C-H: CC(=O)O[C](CP(C)C)[N+](=O)[O-] + [H], 396
C-H: CC(=O)OC([CH]P(C)C)[N+](=O)[O-] + [H], 402
C-H: [CH2]P(C)CC(OC(C)=O)[N+](=O)[O-] + [H], 414
C-N: CC(=O)O[CH]CP(C)C + O=[N+][O-], 248